# Proton affinities, calculated (gas phase, 298.15 K, machine-learned potential, ±0.4 kcal/mol)

## O=C1CCC(F)CC1O

ion formed: atom, proton affinity (kcal/mol)
- OC1CC(F)CCC1=[OH+]: O, 199.6
- O=C1CCC(F)CC1[OH2+]: O, 189.4

## Fc1nccs1

- Fc1[nH+]ccs1: N, 205.5